## Bond lengths and angles (computed, isolated molecules, atoms numbered as in the SMILES, hydrogens last)

### C=CN1CC[C@H](SC)C1

bond: length (Å)
- C1=C2: 1.342
- C2-N3: 1.374
- N3-C4: 1.455
- C4-C5: 1.537
- C5-C6: 1.531
- C6-S7: 1.797
- S7-C8: 1.801
- C6-C9: 1.523
- C9-N3: 1.451

angle: value (degrees)
- C1-C2-N3: 126.2
- C2-N3-C4: 120.2
- C2-N3-C9: 120.7
- C4-N3-C9: 110.3
- N3-C4-C5: 104.5
- C4-C5-C6: 104.4
- C5-C6-S7: 110.8
- C5-C6-C9: 102.1
- S7-C6-C9: 115.9
- C6-S7-C8: 99.6
- C6-C9-N3: 101.4

### O/N=C/[C@H]1CCCCOCC1

bond: length (Å)
- O1-N2: 1.407
- N2=C3: 1.272
- C3-C4: 1.500
- C4-C5: 1.538
- C5-C6: 1.528
- C6-C7: 1.533
- C7-C8: 1.526
- C8-O9: 1.412
- O9-C10: 1.413
- C10-C11: 1.525
- C11-C4: 1.533

angle: value (degrees)
- O1-N2-C3: 110.4
- N2-C3-C4: 122.3
- C3-C4-C5: 107.0
- C3-C4-C11: 113.1
- C5-C4-C11: 113.7
- C4-C5-C6: 117.6
- C5-C6-C7: 115.5
- C6-C7-C8: 112.9
- C7-C8-O9: 114.6
- C8-O9-C10: 115.4
- O9-C10-C11: 115.0
- C10-C11-C4: 112.6

### O/N=C\[C@H]1CCCCOCC1

bond: length (Å)
- O1-N2: 1.408
- N2=C3: 1.276
- C3-C4: 1.501
- C4-C5: 1.537
- C5-C6: 1.536
- C6-C7: 1.529
- C7-C8: 1.518
- C8-O9: 1.420
- O9-C10: 1.415
- C10-C11: 1.518
- C11-C4: 1.536

angle: value (degrees)
- O1-N2-C3: 111.2
- N2-C3-C4: 127.3
- C3-C4-C5: 109.3
- C3-C4-C11: 110.3
- C5-C4-C11: 115.8
- C4-C5-C6: 115.5
- C5-C6-C7: 114.4
- C6-C7-C8: 116.2
- C7-C8-O9: 111.3
- C8-O9-C10: 114.5
- O9-C10-C11: 114.1
- C10-C11-C4: 115.7